Computed geometry of OCCCO/C=C/Cl, C5H9ClO2 (isolated molecules, Å, at the energy minimum):

17
OCCCO/C=C/Cl C5H9ClO2
H 2.075 -0.596 1.124
H 1.765 0.477 -0.999
C -1.154 -0.568 -1.619
H 2.712 0.983 1.581
C -2.180 -1.283 -1.155
O -0.272 0.144 -0.878
H -1.468 0.497 0.762
C 0.599 0.969 1.187
C -0.468 0.119 0.536
O 2.458 0.762 -0.398
H -0.403 -0.918 0.881
H 0.416 0.951 2.263
Cl -3.208 -2.124 -2.258
H 0.505 2.002 0.852
C 2.014 0.479 0.915
H -2.446 -1.396 -0.119
H -0.944 -0.498 -2.675

Rotational constants (GHz): 5.538, 0.570, 0.536